**Conformers of CP(C)COCOCC(N)=O (calculated, gas phase, atoms numbered as in the SMILES, hydrogens last, ±0.1 kcal/mol)**

| conformer | shape | energy above the lowest (kcal/mol) |
| --- | --- | --- |
| 1 | C1-P2-C4-O5 50°; P2-C4-O5-C6 175°; C4-O5-C6-O7 -67°; O5-C6-O7-C8 -64°; C6-O7-C8-C9 -178° | 0.00 |
| 2 | C1-P2-C4-O5 -52°; P2-C4-O5-C6 174°; C4-O5-C6-O7 -68°; O5-C6-O7-C8 -63°; C6-O7-C8-C9 -173° | 0.01 |
| 3 | C1-P2-C4-O5 -167°; P2-C4-O5-C6 -73°; C4-O5-C6-O7 81°; O5-C6-O7-C8 73°; C6-O7-C8-C9 -162° | 1.18 |
| 4 | C1-P2-C4-O5 -76°; P2-C4-O5-C6 -80°; C4-O5-C6-O7 -69°; O5-C6-O7-C8 -64°; C6-O7-C8-C9 -171° | 1.19 |
| 5 | C1-P2-C4-O5 73°; P2-C4-O5-C6 176°; C4-O5-C6-O7 -67°; O5-C6-O7-C8 -65°; C6-O7-C8-C9 178° | 1.58 |